Reaction enthalpies from bond strengths, computed (isolated molecules, 298.15 K, bond dissociation enthalpies in kJ/mol, ±1.9 kJ/mol)

C#CC(=O)C(=O)CN + Cl -> NCl + C#CC(=O)C(C)=O
Broken: N-C in C#CC(=O)C(=O)CN 329.7, Cl-H in Cl 431.1
Formed: N-Cl in NCl 256.4, C-H in C#CC(=O)C(C)=O 398.5
ΔH = 760.8 - 654.9 = 105.9 kJ/mol

CC#CCO + F -> CF + C#CCO
Broken: C-C in CC#CCO 526.4, F-H in F 570.3
Formed: C-F in CF 461.5, C-H in C#CCO 557.6
ΔH = 1096.7 - 1019.1 = 77.6 kJ/mol